Bond lengths and angles (calculated, gas phase, atoms numbered as in the SMILES, hydrogens last)

C#Cc1ccc(N)cc1

bond	length (Å)
C1#C2	1.208
C2-C3	1.429
C3:C4	1.398
C4:C5	1.385
C5:C6	1.397
C6-N7	1.393
C6:C8	1.397
C8:C9	1.385
C9:C3	1.398

angle	value (degrees)
C1-C2-C3	179.8
C2-C3-C4	120.8
C2-C3-C9	120.7
C4-C3-C9	118.4
C3-C4-C5	120.8
C4-C5-C6	120.6
C5-C6-N7	120.6
C5-C6-C8	118.8
N7-C6-C8	120.6
C6-C8-C9	120.6
C8-C9-C3	120.8

C#Cc1ccccc1

bond	length (Å)
C1#C2	1.207
C2-C3	1.431
C3:C4	1.398
C4:C5	1.388
C5:C6	1.391
C6:C7	1.391
C7:C8	1.388
C8:C3	1.398

angle	value (degrees)
C1-C2-C3	179.9
C2-C3-C4	120.3
C2-C3-C8	120.3
C4-C3-C8	119.4
C3-C4-C5	120.1
C4-C5-C6	120.2
C5-C6-C7	119.9
C6-C7-C8	120.2
C7-C8-C3	120.1

C#Cc1cccs1

bond	length (Å)
C1#C2	1.208
C2-C3	1.416
C3:C4	1.374
C4:C5	1.417
C5:C6	1.367
C6:S7	1.708
S7:C3	1.724

angle	value (degrees)
C1-C2-C3	179.4
C2-C3-C4	128.0
C2-C3-S7	120.9
C4-C3-S7	111.1
C3-C4-C5	112.6
C4-C5-C6	112.4
C5-C6-S7	112.0
C6-S7-C3	91.9

C#CC#CCB(O)O

bond	length (Å)
C1#C2	1.209
C2-C3	1.372
C3#C4	1.212
C4-C5	1.454
C5-B6	1.589
B6-O7	1.358
B6-O8	1.358

angle	value (degrees)
C1-C2-C3	179.7
C2-C3-C4	178.3
C3-C4-C5	175.3
C4-C5-B6	112.7
C5-B6-O7	123.0
C5-B6-O8	117.3
O7-B6-O8	119.6